## Calculated vibrations (isolated molecules, harmonic)

### Cc1ccc(CC(=S)C(C)C)cc1, C12H16S

Vibrational wavenumbers, cm⁻¹: 10, 37, 38, 55, 65, 146, 210, 229, 234, 250, 271, 307, 339, 369, 401, 416, 470, 502, 543, 627, 651, 694, 734, 765, 831, 849, 854, 891, 939, 943, 964, 980, 986, 1009, 1041, 1054, 1065, 1104, 1125, 1132, 1176, 1203, 1210, 1221, 1244, 1276, 1324, 1333, 1341, 1351, 1392, 1396, 1417, 1418, 1443, 1479, 1491, 1495, 1497, 1502, 1505, 1518, 1553, 1623, 1663, 3033, 3034, 3037, 3038, 3039, 3106, 3114, 3116, 3117, 3122, 3127, 3128, 3164, 3168, 3181, 3184
Zero-point energy: 6.751 eV
Entropy at 298.15 K (vibrations below 60 cm^-1 counted as 60): 496.8 J/(mol K)
Rotational constants (GHz): 1.360, 0.387, 0.359

### Cc1ccc(CC(=S)c2ccc(C#N)cc2)cc1, C16H13NS

Vibrational wavenumbers, cm⁻¹: 15, 17, 23, 48, 64, 76, 116, 138, 203, 221, 232, 291, 330, 366, 379, 405, 413, 424, 451, 484, 507, 546, 551, 592, 648, 652, 659, 723, 738, 765, 794, 827, 840, 850, 855, 865, 901, 962, 977, 987, 998, 1008, 1027, 1040, 1041, 1065, 1130, 1131, 1163, 1200, 1203, 1206, 1220, 1227, 1246, 1284, 1309, 1326, 1332, 1350, 1350, 1419, 1436, 1443, 1486, 1497, 1502, 1539, 1554, 1601, 1623, 1651, 1664, 2279, 3040, 3047, 3107, 3109, 3129, 3160, 3168, 3180, 3185, 3202, 3206, 3215, 3227
Zero-point energy: 6.600 eV
Entropy at 298.15 K (vibrations below 60 cm^-1 counted as 60): 545.4 J/(mol K)
Rotational constants (GHz): 0.470, 0.253, 0.188

### Cc1ccc(CC(=S)c2ccc(N)cc2)cc1, C15H15NS

Vibrational wavenumbers, cm⁻¹: 8, 19, 26, 47, 73, 98, 130, 194, 229, 274, 295, 324, 340, 366, 376, 412, 413, 423, 450, 488, 493, 524, 538, 614, 648, 650, 694, 726, 738, 767, 821, 822, 837, 845, 855, 857, 900, 961, 964, 987, 995, 1008, 1024, 1038, 1041, 1065, 1084, 1130, 1149, 1162, 1203, 1204, 1211, 1220, 1246, 1291, 1320, 1325, 1328, 1352, 1356, 1366, 1418, 1443, 1473, 1486, 1497, 1502, 1552, 1554, 1618, 1622, 1647, 1664, 1670, 3038, 3045, 3102, 3104, 3127, 3159, 3170, 3174, 3176, 3178, 3187, 3202, 3215, 3582, 3691
Zero-point energy: 7.107 eV
Entropy at 298.15 K (vibrations below 60 cm^-1 counted as 60): 531.7 J/(mol K)
Rotational constants (GHz): 0.582, 0.264, 0.206

### FC(=S)CC1CC1, C5H7FS

Vibrational wavenumbers, cm⁻¹: 47, 71, 155, 320, 341, 381, 472, 593, 775, 783, 817, 850, 906, 962, 996, 1054, 1081, 1089, 1143, 1196, 1205, 1228, 1247, 1298, 1361, 1421, 1472, 1480, 1520, 3046, 3126, 3145, 3150, 3181, 3232, 3245
Zero-point energy: 3.000 eV
Entropy at 298.15 K (vibrations below 60 cm^-1 counted as 60): 360.8 J/(mol K)
Rotational constants (GHz): 4.192, 1.266, 1.110

### FC(=S)CS, C2H3FS2

Vibrational wavenumbers, cm⁻¹: 60, 181, 238, 362, 460, 574, 724, 781, 812, 1003, 1136, 1222, 1268, 1348, 1465, 2703, 3086, 3170
Zero-point energy: 1.277 eV
Entropy at 298.15 K (vibrations below 60 cm^-1 counted as 60): 331.9 J/(mol K)
Rotational constants (GHz): 5.808, 1.810, 1.542